# Computed bond lengths and angles (gas phase, atoms numbered as in the SMILES, hydrogens last)

## O=C(O)CCC(=O)C[C@H](O)B(O)O

{"bond": "O1=C2", "length_angstrom": 1.208}
{"bond": "C2-O3", "length_angstrom": 1.339}
{"bond": "C2-C4", "length_angstrom": 1.502}
{"bond": "C4-C5", "length_angstrom": 1.519}
{"bond": "C5-C6", "length_angstrom": 1.517}
{"bond": "C6=O7", "length_angstrom": 1.213}
{"bond": "C6-C8", "length_angstrom": 1.511}
{"bond": "C8-C9", "length_angstrom": 1.518}
{"bond": "C9-O10", "length_angstrom": 1.440}
{"bond": "C9-B11", "length_angstrom": 1.589}
{"bond": "B11-O12", "length_angstrom": 1.364}
{"bond": "B11-O13", "length_angstrom": 1.357}

{"angle": "O1-C2-O3", "value_degrees": 122.5}
{"angle": "O1-C2-C4", "value_degrees": 125.1}
{"angle": "O3-C2-C4", "value_degrees": 112.4}
{"angle": "C2-C4-C5", "value_degrees": 110.7}
{"angle": "C4-C5-C6", "value_degrees": 110.1}
{"angle": "C5-C6-O7", "value_degrees": 120.2}
{"angle": "C5-C6-C8", "value_degrees": 118.8}
{"angle": "O7-C6-C8", "value_degrees": 121.0}
{"angle": "C6-C8-C9", "value_degrees": 111.2}
{"angle": "C8-C9-O10", "value_degrees": 111.6}
{"angle": "C8-C9-B11", "value_degrees": 113.4}
{"angle": "O10-C9-B11", "value_degrees": 109.9}
{"angle": "C9-B11-O12", "value_degrees": 118.7}
{"angle": "C9-B11-O13", "value_degrees": 120.1}

## CC(=O)/C=C/CCl

{"bond": "C1-C2", "length_angstrom": 1.507}
{"bond": "C2=O3", "length_angstrom": 1.216}
{"bond": "C2-C4", "length_angstrom": 1.482}
{"bond": "C4=C5", "length_angstrom": 1.336}
{"bond": "C5-C6", "length_angstrom": 1.487}
{"bond": "C6-Cl7", "length_angstrom": 1.792}

{"angle": "C1-C2-O3", "value_degrees": 121.5}
{"angle": "C1-C2-C4", "value_degrees": 119.1}
{"angle": "O3-C2-C4", "value_degrees": 119.4}
{"angle": "C2-C4-C5", "value_degrees": 124.3}
{"angle": "C4-C5-C6", "value_degrees": 123.0}
{"angle": "C5-C6-Cl7", "value_degrees": 110.0}

## CO[C@H]1SCC[C@@H]1N

{"bond": "C1-O2", "length_angstrom": 1.413}
{"bond": "O2-C3", "length_angstrom": 1.401}
{"bond": "C3-S4", "length_angstrom": 1.829}
{"bond": "S4-C5", "length_angstrom": 1.831}
{"bond": "C5-C6", "length_angstrom": 1.528}
{"bond": "C6-C7", "length_angstrom": 1.522}
{"bond": "C7-N8", "length_angstrom": 1.455}
{"bond": "C7-C3", "length_angstrom": 1.531}

{"angle": "C1-O2-C3", "value_degrees": 113.2}
{"angle": "O2-C3-S4", "value_degrees": 113.9}
{"angle": "O2-C3-C7", "value_degrees": 107.8}
{"angle": "S4-C3-C7", "value_degrees": 104.7}
{"angle": "C3-S4-C5", "value_degrees": 93.6}
{"angle": "S4-C5-C6", "value_degrees": 106.6}
{"angle": "C5-C6-C7", "value_degrees": 107.1}
{"angle": "C6-C7-N8", "value_degrees": 110.6}
{"angle": "C6-C7-C3", "value_degrees": 104.4}
{"angle": "N8-C7-C3", "value_degrees": 114.1}

## CC(C)(C)CC(=O)C(=O)CCl

{"bond": "C1-C2", "length_angstrom": 1.526}
{"bond": "C2-C3", "length_angstrom": 1.526}
{"bond": "C2-C4", "length_angstrom": 1.527}
{"bond": "C2-C5", "length_angstrom": 1.547}
{"bond": "C5-C6", "length_angstrom": 1.499}
{"bond": "C6=O7", "length_angstrom": 1.212}
{"bond": "C6-C8", "length_angstrom": 1.538}
{"bond": "C8=O9", "length_angstrom": 1.207}
{"bond": "C8-C10", "length_angstrom": 1.511}
{"bond": "C10-Cl11", "length_angstrom": 1.783}

{"angle": "C1-C2-C3", "value_degrees": 109.5}
{"angle": "C1-C2-C4", "value_degrees": 109.2}
{"angle": "C1-C2-C5", "value_degrees": 107.2}
{"angle": "C3-C2-C4", "value_degrees": 109.8}
{"angle": "C3-C2-C5", "value_degrees": 110.2}
{"angle": "C4-C2-C5", "value_degrees": 110.9}
{"angle": "C2-C5-C6", "value_degrees": 113.3}
{"angle": "C5-C6-O7", "value_degrees": 124.3}
{"angle": "C5-C6-C8", "value_degrees": 118.1}
{"angle": "O7-C6-C8", "value_degrees": 117.5}
{"angle": "C6-C8-O9", "value_degrees": 121.1}
{"angle": "C6-C8-C10", "value_degrees": 116.2}
{"angle": "O9-C8-C10", "value_degrees": 122.7}
{"angle": "C8-C10-Cl11", "value_degrees": 108.0}

## CSNC(=S)NCC(=O)O

{"bond": "C1-S2", "length_angstrom": 1.803}
{"bond": "S2-N3", "length_angstrom": 1.680}
{"bond": "N3-C4", "length_angstrom": 1.375}
{"bond": "C4=S5", "length_angstrom": 1.662}
{"bond": "C4-N6", "length_angstrom": 1.338}
{"bond": "N6-C7", "length_angstrom": 1.435}
{"bond": "C7-C8", "length_angstrom": 1.504}
{"bond": "C8=O9", "length_angstrom": 1.204}
{"bond": "C8-O10", "length_angstrom": 1.339}

{"angle": "C1-S2-N3", "value_degrees": 101.9}
{"angle": "S2-N3-C4", "value_degrees": 125.9}
{"angle": "N3-C4-S5", "value_degrees": 120.3}
{"angle": "N3-C4-N6", "value_degrees": 115.6}
{"angle": "S5-C4-N6", "value_degrees": 124.2}
{"angle": "C4-N6-C7", "value_degrees": 122.3}
{"angle": "N6-C7-C8", "value_degrees": 108.6}
{"angle": "C7-C8-O9", "value_degrees": 125.1}
{"angle": "C7-C8-O10", "value_degrees": 111.2}
{"angle": "O9-C8-O10", "value_degrees": 123.7}

## Nc1nnncc1NC[C@H]1CN[C@H]2CNC[C@H]3NCCC[C@@]32C1

{"bond": "N1-C2", "length_angstrom": 1.383}
{"bond": "C2:N3", "length_angstrom": 1.322}
{"bond": "N3:N4", "length_angstrom": 1.334}
{"bond": "N4:N5", "length_angstrom": 1.307}
{"bond": "N5:C6", "length_angstrom": 1.344}
{"bond": "C6:C7", "length_angstrom": 1.381}
{"bond": "C7-N8", "length_angstrom": 1.378}
{"bond": "N8-C9", "length_angstrom": 1.457}
{"bond": "C9-C10", "length_angstrom": 1.526}
{"bond": "C10-C11", "length_angstrom": 1.527}
{"bond": "C11-N12", "length_angstrom": 1.460}
{"bond": "N12-C13", "length_angstrom": 1.465}
{"bond": "C13-C14", "length_angstrom": 1.527}
{"bond": "C14-N15", "length_angstrom": 1.458}
{"bond": "N15-C16", "length_angstrom": 1.457}
{"bond": "C16-C17", "length_angstrom": 1.517}
{"bond": "C17-N18", "length_angstrom": 1.457}
{"bond": "N18-C19", "length_angstrom": 1.463}
{"bond": "C19-C20", "length_angstrom": 1.522}
{"bond": "C20-C21", "length_angstrom": 1.528}
{"bond": "C21-C22", "length_angstrom": 1.537}
{"bond": "C22-C23", "length_angstrom": 1.536}
{"bond": "C7:C2", "length_angstrom": 1.407}
{"bond": "C23-C10", "length_angstrom": 1.525}
{"bond": "C22-C13", "length_angstrom": 1.544}
{"bond": "C22-C17", "length_angstrom": 1.540}

{"angle": "N1-C2-N3", "value_degrees": 117.7}
{"angle": "N1-C2-C7", "value_degrees": 120.1}
{"angle": "N3-C2-C7", "value_degrees": 122.1}
{"angle": "C2-N3-N4", "value_degrees": 120.6}
{"angle": "N3-N4-N5", "value_degrees": 120.6}
{"angle": "N4-N5-C6", "value_degrees": 120.3}
{"angle": "N5-C6-C7", "value_degrees": 122.7}
{"angle": "C6-C7-N8", "value_degrees": 126.4}
{"angle": "C6-C7-C2", "value_degrees": 113.5}
{"angle": "N8-C7-C2", "value_degrees": 120.1}
{"angle": "C7-N8-C9", "value_degrees": 119.6}
{"angle": "N8-C9-C10", "value_degrees": 114.3}
{"angle": "C9-C10-C11", "value_degrees": 110.4}
{"angle": "C9-C10-C23", "value_degrees": 111.4}